Calculated enthalpies of isomers (isolated molecules, 298.15 K)

**C9H10F2N3O4P (±0.3 kcal/mol)**

isomer: relative enthalpy (kcal/mol)
CP(C)[C@]1(C(F)F)c2onc([N+](=O)[O-])c2[C@H]1/C=N/O: 1.1
CP(C)[C@]1(C(F)F)c2onc([N+](=O)[O-])c2[C@@H]1/C=N/O: 0.8
CP(C)[C@]1(C(F)F)c2onc([N+](=O)[O-])c2[C@@H]1/C=N\O: 0.7
CP(C)[C@]1(C(F)F)c2onc([N+](=O)[O-])c2[C@H]1/C=N\O: 0.0

**C16H12N6O2 (±1 kcal/mol)**

C(=N\c1cccc2cnc(COc3c[nH]cn3)cc12)/c1ncno1: 37.2
O=C(Nc1ccncc1)c1cccc(NC(=O)c2cncnn2)c1: 0.0